Conformers, computed (isolated molecules, atoms numbered as in the SMILES, hydrogens last, ±0.4 kJ/mol)

C=CCNS(=O)(=O)c1cccc(C(=O)OC)c1

conformer  shape                                                                                             ΔE (kJ/mol)
1          C1-C2-C3-N4 -121°; C2-C3-N4-S5 -168°; C3-N4-S5-O6 -177°; N4-S5-C8-C9 100°; C11-C12-C13-O14 -177°  0.00
2          C1-C2-C3-N4 123°; C2-C3-N4-S5 -79°; C3-N4-S5-O6 -152°; N4-S5-C8-C9 78°; C11-C12-C13-O14 2°        2.18
3          C1-C2-C3-N4 121°; C2-C3-N4-S5 171°; C3-N4-S5-O6 30°; N4-S5-C8-C9 111°; C11-C12-C13-O14 0°         2.56
4          C1-C2-C3-N4 121°; C2-C3-N4-S5 170°; C3-N4-S5-O6 31°; N4-S5-C8-C9 119°; C11-C12-C13-O14 -177°      3.88
5          C1-C2-C3-N4 8°; C2-C3-N4-S5 -167°; C3-N4-S5-O6 -163°; N4-S5-C8-C9 76°; C11-C12-C13-O14 0°         3.91

CCc1cnc(C(=O)O)o1

conformer  shape                                                                                 ΔE (kJ/mol)
1          C1-C2-C3-C4 -117°; N5-C6-C7-O8 180°; C6-C7-O9-H17 0°; hydrogen bond O9-H···N5 2.16 Å  0.00
2          C1-C2-C3-C4 118°; N5-C6-C7-O8 179°; C6-C7-O9-H17 180°                                 6.33
3          C1-C2-C3-C4 117°; N5-C6-C7-O8 -1°; C6-C7-O9-H17 -180°                                 9.71
4          C1-C2-C3-C4 0°; N5-C6-C7-O8 1°; C6-C7-O9-H17 180°                                     9.76
5          C1-C2-C3-C4 115°; N5-C6-C7-O8 -1°; C6-C7-O9-H17 0°                                    20.38

CC(C)[C@@H]1NCC[C@@H](CN)[C@@H]1C(=O)Nc1cncnn1

conformer  shape                                                                                                                                                                                               ΔE (kJ/mol)
1          C1-C2-C4-N5 -63°; C7-C8-C9-N10 68°; C8-C9-N10-H37 168°; C8-C11-C12-O13 96°; C11-C12-N14-C15 179°; C2 on C4 equatorial; C9 on C8 axial; C12 on C11 axial; hydrogen bond N14-H···N5 1.96 Å            0.00
2          C1-C2-C4-N5 -64°; C7-C8-C9-N10 -65°; C8-C9-N10-H37 173°; C8-C11-C12-O13 94°; C11-C12-N14-C15 -176°; C2 on C4 equatorial; C9 on C8 axial; C12 on C11 axial; hydrogen bond N14-H···N5 1.94 Å          0.41
3          C1-C2-C4-N5 -62°; C7-C8-C9-N10 -62°; C8-C9-N10-H37 -53°; C8-C11-C12-O13 -83°; C11-C12-N14-C15 -177°; C2 on C4 equatorial; C9 on C8 axial; C12 on C11 axial                                          9.56
4          C1-C2-C4-N5 -177°; C7-C8-C9-N10 -144°; C8-C9-N10-H37 69°; C8-C11-C12-O13 177°; C11-C12-N14-C15 -179°; C2 on C4 axial; C9 on C8 equatorial; C12 on C11 equatorial; hydrogen bond N14-H···N10 1.79 Å  15.11
5          C1-C2-C4-N5 58°; C7-C8-C9-N10 -65°; C8-C9-N10-H37 -54°; C8-C11-C12-O13 -65°; C11-C12-N14-C15 177°; C2 on C4 equatorial; C9 on C8 axial; C12 on C11 axial                                            16.89

CC(C)[C@@H]1NCC[C@H](CN)[C@@H]1C(=O)Nc1cncnn1

conformer  shape                                                                                                                                                                                           ΔE (kJ/mol)
1          C1-C2-C4-N5 57°; C7-C8-C9-N10 64°; C8-C9-N10-H37 -64°; C8-C11-C12-O13 104°; C11-C12-N14-C15 -176°; C2 on C4 equatorial; C9 on C8 equatorial; C12 on C11 axial; hydrogen bond N14-H···N5 1.95 Å  0.00
2          C1-C2-C4-N5 -172°; C7-C8-C9-N10 65°; C8-C9-N10-H37 -81°; C8-C11-C12-O13 90°; C11-C12-N14-C15 -176°; hydrogen bond N14-H···N5 1.88 Å                                                             3.54
3          C1-C2-C4-N5 -12°; C7-C8-C9-N10 168°; C8-C9-N10-H37 -75°; C8-C11-C12-O13 149°; C11-C12-N14-C15 -178°; C2 on C4 axial; C9 on C8 axial; C12 on C11 equatorial; hydrogen bond N14-H···N10 1.77 Å    5.32
4          C1-C2-C4-N5 -64°; C7-C8-C9-N10 55°; C8-C9-N10-H37 -173°; C8-C11-C12-O13 -93°; C11-C12-N14-C15 -173°                                                                                             14.40
5          C1-C2-C4-N5 -53°; C7-C8-C9-N10 -69°; C8-C9-N10-H37 -79°; C8-C11-C12-O13 -58°; C11-C12-N14-C15 -27°; C2 on C4 equatorial; C9 on C8 equatorial; C12 on C11 axial                                  16.13